## Calculated conformers (isolated molecules, atoms numbered as in the SMILES, hydrogens last, from a machine-learned potential, ±0.004 eV)

### CS(=O)(=O)C/C=C\CBr

| conformer | shape | energy above the lowest (eV) |
| --- | --- | --- |
| 1 | C1-S2-C5-C6 -64°; S2-C5-C6-C7 121°; C6-C7-C8-Br9 -101° | 0.000 |
| 2 | C1-S2-C5-C6 -56°; S2-C5-C6-C7 -84°; C6-C7-C8-Br9 -108° | 0.021 |
| 3 | C1-S2-C5-C6 176°; S2-C5-C6-C7 92°; C6-C7-C8-Br9 94° | 0.027 |
| 4 | C1-S2-C5-C6 -67°; S2-C5-C6-C7 115°; C6-C7-C8-Br9 104° | 0.050 |
| 5 | C1-S2-C5-C6 -51°; S2-C5-C6-C7 -81°; C6-C7-C8-Br9 125° | 0.081 |

18
CS(=O)(=O)C/C=C\CBr conformer 1, 0.000 eV
C 0.8873 0.0865 -1.9118
S 1.0669 -1.4055 -0.9879
O 2.4061 -1.4594 -0.4778
O 0.5479 -2.4894 -1.7678
C -0.0320 -1.1861 0.4060
C 0.3934 -0.0548 1.2796
C -0.3384 1.0244 1.5753
C -1.7302 1.2752 1.1269
Br -1.7437 2.5273 -0.3856
H 1.5587 -0.0160 -2.7612
H 1.1781 0.9300 -1.2925
H -0.1418 0.1824 -2.2463
H 0.0476 -2.1475 0.9175
H -1.0363 -1.0896 0.0004
H 1.3993 -0.1277 1.6726
H 0.1071 1.7963 2.1895
H -2.3248 1.7631 1.8909
H -2.2452 0.3909 0.7725

18
CS(=O)(=O)C/C=C\CBr conformer 2, 0.021 eV
C 0.9657 1.6149 -1.6576
S -0.5153 0.6821 -1.4292
O -0.2401 -0.6811 -1.7831
O -1.5928 1.3835 -2.0619
C -0.7999 0.7488 0.3360
C 0.3466 0.2473 1.1538
C 0.5732 -1.0341 1.4579
C -0.2623 -2.1790 1.0205
Br -1.2750 -2.8644 2.5527
H 1.1506 1.6127 -2.7291
H 1.7807 1.1270 -1.1308
H 0.8056 2.6301 -1.3052
H -1.7050 0.1529 0.4595
H -1.0440 1.7846 0.5640
H 1.0362 0.9940 1.5261
H 1.4209 -1.2754 2.0864
H 0.3408 -3.0148 0.6837
H -0.9859 -1.9290 0.2563

18
CS(=O)(=O)C/C=C\CBr conformer 3, 0.027 eV
C 1.7390 2.0636 -0.7583
S 1.4180 0.3572 -0.4359
O 1.5961 0.1347 0.9707
O 2.1501 -0.4268 -1.3855
C -0.3251 0.1950 -0.7999
C -0.7416 -1.2361 -0.6639
C -1.2321 -1.7677 0.4590
C -1.3845 -1.0364 1.7422
Br -3.1988 -0.2980 1.8943
H 1.1285 2.6744 -0.0988
H 1.5399 2.2775 -1.8046
H 2.7938 2.2100 -0.5375
H -0.8568 0.8506 -0.1110
H -0.4652 0.5511 -1.8195
H -0.6254 -1.8587 -1.5394
H -1.5515 -2.8015 0.4483
H -0.7077 -0.1971 1.8416
H -1.2766 -1.6917 2.5982

18
CS(=O)(=O)C/C=C\CBr conformer 4, 0.050 eV
C 0.0541 0.3229 -2.1091
S -1.5036 -0.0476 -1.3639
O -1.8242 -1.4130 -1.6593
O -2.4210 0.9999 -1.6995
C -1.1743 0.0677 0.3875
C -0.2445 -0.9972 0.8629
C 0.9810 -0.8035 1.3608
C 1.6586 0.5076 1.5153
Br 1.6407 1.0631 3.3936
H 0.7951 -0.3938 -1.7669
H 0.3348 1.3437 -1.8641
H -0.1039 0.2232 -3.1804
H -0.8376 1.0825 0.5863
H -2.1676 -0.0522 0.8242
H -0.6212 -2.0083 0.7862
H 1.5380 -1.6653 1.7054
H 1.1860 1.3150 0.9689
H 2.7096 0.4553 1.2522

### CS(=O)(=O)C/C=C/CC(F)(F)F

| conformer | shape | energy above the lowest (eV) |
| --- | --- | --- |
| 1 | C1-S2-C5-C6 64°; S2-C5-C6-C7 -117°; C6-C7-C8-C9 -116°; C7-C8-C9-F10 -60° | 0.000 |
| 2 | C1-S2-C5-C6 66°; S2-C5-C6-C7 -117°; C6-C7-C8-C9 118°; C7-C8-C9-F10 -63° | 0.028 |
| 3 | C1-S2-C5-C6 175°; S2-C5-C6-C7 109°; C6-C7-C8-C9 -118°; C7-C8-C9-F10 -59° | 0.061 |
| 4 | C1-S2-C5-C6 -53°; S2-C5-C6-C7 -72°; C6-C7-C8-C9 -106°; C7-C8-C9-F10 -58° | 0.077 |
| 5 | C1-S2-C5-C6 -58°; S2-C5-C6-C7 -92°; C6-C7-C8-C9 118°; C7-C8-C9-F10 -62° | 0.079 |

### CS(=O)(=O)C/C=C/CC1CC1

| conformer | shape | energy above the lowest (eV) |
| --- | --- | --- |
| 1 | C1-S2-C5-C6 64°; S2-C5-C6-C7 -114°; C6-C7-C8-C9 -114°; C7-C8-C9-C10 80° | 0.000 |
| 2 | C1-S2-C5-C6 64°; S2-C5-C6-C7 -116°; C6-C7-C8-C9 -120°; C7-C8-C9-C10 -82° | 0.006 |
| 3 | C1-S2-C5-C6 -64°; S2-C5-C6-C7 117°; C6-C7-C8-C9 -119°; C7-C8-C9-C10 -153° | 0.011 |
| 4 | C1-S2-C5-C6 -69°; S2-C5-C6-C7 112°; C6-C7-C8-C9 101°; C7-C8-C9-C10 23° | 0.030 |
| 5 | C1-S2-C5-C6 -55°; S2-C5-C6-C7 -93°; C6-C7-C8-C9 2°; C7-C8-C9-C10 -151° | 0.051 |

### CS(=O)(=O)C/C=C\CC=O

| conformer | shape | energy above the lowest (eV) |
| --- | --- | --- |
| 1 | C1-S2-C5-C6 -39°; S2-C5-C6-C7 -71°; C6-C7-C8-C9 100°; C7-C8-C9-O10 7° | 0.000 |
| 2 | C1-S2-C5-C6 66°; S2-C5-C6-C7 -133°; C6-C7-C8-C9 80°; C7-C8-C9-O10 -12° | 0.027 |
| 3 | C1-S2-C5-C6 56°; S2-C5-C6-C7 81°; C6-C7-C8-C9 151°; C7-C8-C9-O10 2° | 0.030 |
| 4 | C1-S2-C5-C6 -176°; S2-C5-C6-C7 -90°; C6-C7-C8-C9 113°; C7-C8-C9-O10 113° | 0.046 |
| 5 | C1-S2-C5-C6 160°; S2-C5-C6-C7 -105°; C6-C7-C8-C9 62°; C7-C8-C9-O10 -118° | 0.059 |

### CS(=O)(=O)C/C=C/CC=[N+]=[N-]

| conformer | shape | energy above the lowest (eV) |
| --- | --- | --- |
| 1 | C1-S2-C5-C6 65°; S2-C5-C6-C7 -122°; C6-C7-C8-C9 -115°; C7-C8-C9-N10 50° | 0.000 |
| 2 | C1-S2-C5-C6 66°; S2-C5-C6-C7 -115°; C6-C7-C8-C9 -117°; C7-C8-C9-N10 -108° | 0.038 |
| 3 | C1-S2-C5-C6 65°; S2-C5-C6-C7 -116°; C6-C7-C8-C9 115°; C7-C8-C9-N10 -51° | 0.039 |
| 4 | C1-S2-C5-C6 66°; S2-C5-C6-C7 -118°; C6-C7-C8-C9 117°; C7-C8-C9-N10 113° | 0.042 |
| 5 | C1-S2-C5-C6 63°; S2-C5-C6-C7 -122°; C6-C7-C8-C9 0°; C7-C8-C9-N10 -91° | 0.048 |

### CS(=O)(=O)C/C=C/CCc1ccccc1

| conformer | shape | energy above the lowest (eV) |
| --- | --- | --- |
| 1 | C1-S2-C5-C6 61°; S2-C5-C6-C7 -119°; C6-C7-C8-C9 -125°; C7-C8-C9-C10 57°; C8-C9-C10-C11 -119° | 0.000 |
| 2 | C1-S2-C5-C6 61°; S2-C5-C6-C7 -118°; C6-C7-C8-C9 -21°; C7-C8-C9-C10 -61°; C8-C9-C10-C11 120° | 0.034 |
| 3 | C1-S2-C5-C6 65°; S2-C5-C6-C7 -112°; C6-C7-C8-C9 -115°; C7-C8-C9-C10 -59°; C8-C9-C10-C11 -70° | 0.072 |
| 4 | C1-S2-C5-C6 -65°; S2-C5-C6-C7 119°; C6-C7-C8-C9 -116°; C7-C8-C9-C10 -60°; C8-C9-C10-C11 -75° | 0.084 |
| 5 | C1-S2-C5-C6 64°; S2-C5-C6-C7 -117°; C6-C7-C8-C9 109°; C7-C8-C9-C10 -64°; C8-C9-C10-C11 -77° | 0.088 |